Proton affinities, computed (gas phase, 298.15 K, from a machine-learned potential, ±2 kJ/mol)

COC(=O)CC(O)CCc1ccccc1

ion formed: atom | proton affinity (kJ/mol)
- COC(=[OH+])CC(O)CCc1ccccc1: O | 903

COC(=O)CC(O)CCl

- COC(=[OH+])CC(O)CCl: O | 862
- C[OH+]C(=O)CC(O)CCl: O | 799